# Calculated conformers (gas phase, atoms numbered as in the SMILES, hydrogens last, from a machine-learned potential, ±0.4 kJ/mol)

## N#C[C@H]1CC[C@H](c2ccc(C(F)(F)F)cc2)CC1

conformer: shape | relative energy (kJ/mol)
- 1: C5-C6-C7-C8 -62°; C9-C10-C11-F12 153°; C2 on C3 equatorial; C7 on C6 equatorial | 0.0
- 2: C5-C6-C7-C8 112°; C9-C10-C11-F12 147° | 24.6
- 3: C5-C6-C7-C8 109°; C9-C10-C11-F12 -90° | 28.0

## N#C[C@H]1CC[C@H](c2ccc(F)cc2)CC1

- 1: C5-C6-C7-C8 118°; C2 on C3 equatorial; C7 on C6 equatorial | 0.0
- 2: C5-C6-C7-C8 112° | 25.2
- 3: C5-C6-C7-C8 126° | 28.3

## N#C[C@H]1CC[C@H](c2ccc(N)cc2)CC1

- 1: C5-C6-C7-C8 -61°; C9-C10-N11-H24 157°; C2 on C3 equatorial; C7 on C6 equatorial | 0.0
- 2: C5-C6-C7-C8 110°; C9-C10-N11-H24 155° | 26.1
- 3: C5-C6-C7-C8 120°; C9-C10-N11-H24 27° | 28.6

## N#C[C@H]1CC[C@@H](c2ccccc2)CC1

- 1: C5-C6-C7-C8 62°; C2 on C3 axial; C7 on C6 equatorial | 0.0
- 2: C5-C6-C7-C8 -113° | 27.5
- 3: C5-C6-C7-C8 61° | 30.1

## N#C[C@H]1CC[C@H](c2ccccc2)CC1

- 1: C5-C6-C7-C8 118°; C2 on C3 equatorial; C7 on C6 equatorial | 0.0
- 2: C5-C6-C7-C8 124° | 25.6
- 3: C5-C6-C7-C8 -70° | 28.3

## N#C[C@H]1CC[C@H](c2cccs2)CC1

- 1: C5-C6-C7-C8 118°; C2 on C3 equatorial; C7 on C6 equatorial | 0.0
- 2: C5-C6-C7-C8 -62°; C2 on C3 equatorial; C7 on C6 equatorial | 2.3
- 3: C5-C6-C7-C8 116°; C2 on C3 axial; C7 on C6 axial | 7.5
- 4: C5-C6-C7-C8 -63°; C2 on C3 axial; C7 on C6 axial | 11.1
- 5: C5-C6-C7-C8 116° | 25.9